A distorted molecule, calculated positions (Å) and forces (eV/Å, ±0.009). Atoms in the order of the SMILES, hydrogens last

COC(=O)C(=O)C(=O)c1ccc(OC)cc1

Energy above the relaxed shape: 0.17 eV

C1: at (-3.30, 0.78, -4.62); force (-0.01, -0.02, 0.01)
O2: at (-2.05, 0.43, -4.00); force (0.00, 0.01, -0.02)
C3: at (-2.04, 0.58, -2.68); force (0.01, -0.02, 0.01)
O4: at (-2.94, 0.98, -2.00); force (-0.02, 0.01, 0.02)
C5: at (-0.68, 0.25, -2.07); force (0.00, 0.01, 0.00)
O6: at (0.34, 0.74, -2.46); force (0.01, 0.00, -0.01)
C7: at (-0.76, -0.80, -0.95); force (0.01, 0.03, 0.00)
O8: at (-1.52, -1.72, -1.18); force (0.00, -0.02, 0.01)
C9: at (0.08, -0.69, 0.24); force (-0.01, -0.07, 0.02)
C10: at (0.08, -1.76, 1.16); force (0.02, 0.02, -0.01)
C11: at (0.83, -1.70, 2.31); force (-0.01, 0.04, -0.04)
C12: at (1.60, -0.56, 2.57); force (0.08, 0.09, 0.06)
O13: at (2.31, -0.59, 3.73); force (-0.01, 0.00, -0.01)
C14: at (3.09, 0.55, 4.04); force (0.06, -0.01, 0.02)
C15: at (1.61, 0.51, 1.68); force (1.40, 2.15, 0.44)
C16: at (0.85, 0.43, 0.52); force (0.07, 0.14, 0.00)
H17: at (-4.10, 0.17, -4.21); force (0.01, 0.01, -0.01)
H18: at (-3.52, 1.83, -4.45); force (0.00, 0.00, 0.00)
H19: at (-3.16, 0.57, -5.68); force (0.00, 0.00, 0.00)
H20: at (-0.53, -2.63, 0.94); force (-0.02, -0.02, -0.01)
H21: at (0.85, -2.51, 3.02); force (0.00, -0.01, 0.01)
H22: at (3.86, 0.72, 3.28); force (-0.02, 0.00, 0.02)
H23: at (3.57, 0.32, 4.99); force (-0.01, -0.01, 0.00)
H24: at (2.47, 1.44, 4.14); force (0.00, 0.01, 0.00)
H25: at (2.26, 1.48, 1.89); force (-1.55, -2.32, -0.53)
H26: at (0.87, 1.26, -0.18); force (0.00, -0.01, 0.00)

Bond to hydrogen, length, relaxed length, force on H away from its neighbour:
C1–H17 1.09 1.09 -0.02
C1–H18 1.09 1.09 0.00
C1–H19 1.09 1.09 0.00
C10–H20 1.09 1.09 0.03
C11–H21 1.08 1.08 0.01
C14–H22 1.10 1.10 -0.03
C14–H23 1.09 1.09 0.00
C14–H24 1.09 1.09 0.01
C15–H25 1.19 1.08 -2.84
C16–H26 1.09 1.09 -0.01